Enthalpies of isomers of C8H7F3O2, computed (gas phase, 298.15 K, ±1 kJ/mol):

{"isomer": "C=C/C=C(/C(=O)C(C)=O)C(F)(F)F", "delta_h_relative_to_the_lowest_isomer_listed_kj_per_mol": 0.0}
{"isomer": "C=C/C=C(\\C(=O)C(C)=O)C(F)(F)F", "delta_h_relative_to_the_lowest_isomer_listed_kj_per_mol": 0.6}